# Isomers, calculated (gas phase, 298.15 K)

## C8H17NO (±0.2 kcal/mol)

| isomer | enthalpy above the lowest of these (kcal/mol) |
| --- | --- |
| CC(C)(C)[C@@H]1CC[C@H](O)N1 | 0.0 |
| CC(C)(C)[C@@H]1CC[C@@H](O)N1 | 1.0 |

## C8H14N2O (±0.2 kcal/mol)

| isomer | enthalpy above the lowest of these (kcal/mol) |
| --- | --- |
| CCC/N=C(\CCC#N)OC | 0.0 |
| CCC/N=C(/CCC#N)OC | 2.7 |

## C15H22N4O3 (±0.9 kcal/mol)

| isomer | enthalpy above the lowest of these (kcal/mol) |
| --- | --- |
| COC(=O)[C@@H]1CCC[C@@H]2CCC[C@@H](NC(=O)c3nc[nH]n3)[C@@H]21 | 0.0 |
| CC(=O)N[C@@H]1CCC[C@@H](Oc2ccncn2)[C@H]2COCN[C@@H]21 | 22.6 |
| NNc1cncc(C(=O)NCOC(=O)C2CCCCCC2)c1 | 29.7 |
| CCOc1cc(NC(=O)N[C@@H]2CC[C@H]3CCO[C@H]3C2)cnn1 | 35.5 |
| O=C[C@@]1(OC(=O)c2cnn[nH]2)CCCN[C@H]2CCCC[C@@H]2C1 | 47.1 |
| C[C@@](O)(c1ncc(O)nn1)[C@@H]1C[C@@H](O)C[C@@H]2[C@H]3CC[C@@H](N)[C@]321 | 56.0 |
| O=C(O)CN(c1cnncn1)[C@@H]1CC[C@@H](CCO)[C@@H]2CC[C@@H]21 | 56.4 |
| COC(=O)/C=C/c1nnnn1CC[C@@]12CCCC[C@@H]1OCC2 | 59.5 |
| CCOc1noc(/C=N/[C@@]23CCCC[C@@H]2[C@@H](NC(C)=O)C3)n1 | 64.3 |
| CO[C@@](O)(/N=N/c1cccc2c1CCN2)[C@]1(OC)CCCN1 | 66.4 |
| N#C[C@@]1([C@@H](O)[C@H]2OCCc3cn[nH]c32)CCCCC[C@H]1NO | 84.1 |
| CC(=O)c1cc(CC[C@@H](C2CCCC2)[C@@H](C)[N+](=O)[O-])nnn1 | 119.8 |

## C9H18N2S (±0.2 kcal/mol)

| isomer | enthalpy above the lowest of these (kcal/mol) |
| --- | --- |
| NCN1C[C@@H](S)[C@@H]2CCCC[C@H]21 | 0.0 |
| NCN1C[C@@H](S)[C@@H]2CCCC[C@@H]21 | 0.3 |
| NCN1C[C@@H](S)[C@H]2CCCC[C@@H]21 | 1.0 |
| NCN1C[C@@H](S)[C@H]2CCCC[C@H]21 | 1.0 |

## C8H12OS (±0.5 kcal/mol)

| isomer | enthalpy above the lowest of these (kcal/mol) |
| --- | --- |
| CS/C=C\C=C\CC(C)=O | 0.0 |
| COC/C=C/C=C/C=C/S | 22.2 |
| C=CC/C=C/C=C/[S@@](C)=O | 30.8 |
| C[S@@](=O)/C=C/C=C\C1CC1 | 35.9 |

## C7H12ClNO2 (±0.2 kcal/mol)

| isomer | enthalpy above the lowest of these (kcal/mol) |
| --- | --- |
| CN(/C=C/CCl)CCC(=O)O | 0.0 |
| CN(/C=C\CCl)CCC(=O)O | 4.9 |

## C12H15NO2 (±0.2 kcal/mol)

| isomer | enthalpy above the lowest of these (kcal/mol) |
| --- | --- |
| CC/C=N/OC(=O)Cc1ccc(C)cc1 | 0.0 |
| CC/C=N\OC(=O)Cc1ccc(C)cc1 | 0.4 |

## C12H17NO (±0.2 kcal/mol)

| isomer | enthalpy above the lowest of these (kcal/mol) |
| --- | --- |
| CC(C)/C=C/[C@@H](O)c1ccc(N)cc1 | 0.0 |
| CC(C)/C=C\[C@@H](O)c1ccc(N)cc1 | 1.4 |